## Bond lengths and angles of COS(=O)(=O)OCP(C)C (calculated, isolated molecules, atoms numbered as in the SMILES, hydrogens last)

bond: length (Å)
- C1-O2: 1.442
- O2-S3: 1.571
- S3=O4: 1.413
- S3=O5: 1.414
- S3-O6: 1.571
- O6-C7: 1.455
- C7-P8: 1.838
- P8-C9: 1.832
- P8-C10: 1.835
- C1-H11: 1.085
- C1-H12: 1.088
- C1-H13: 1.083
- C7-H14: 1.091
- C7-H15: 1.089
- C9-H16: 1.089
- C9-H17: 1.089
- C9-H18: 1.089
- C10-H19: 1.089
- C10-H20: 1.089
- C10-H21: 1.090

angle: value (degrees)
- C1-O2-S3: 115.9
- O2-S3-O4: 105.2
- O2-S3-O5: 109.8
- O2-S3-O6: 102.0
- O4-S3-O5: 122.7
- O4-S3-O6: 110.1
- O5-S3-O6: 105.2
- S3-O6-C7: 116.5
- O6-C7-P8: 111.1
- C7-P8-C9: 99.5
- C7-P8-C10: 99.3
- C9-P8-C10: 100.2